Bonds broken and formed (computed, gas phase, 298.15 K, bond dissociation enthalpies in kJ/mol, ±3 kJ/mol)

CC(C)(C)c1ccc(-c2ccccc2)o1 + hydrogen, [H][H] -> isobutane, CC(C)C + (2-furyl)benzene, c1ccc(-c2ccco2)cc1: ΔH -10.8 kJ/mol
  broken: C-C in CC(C)(C)c1ccc(-c2ccccc2)o1 460.4, H-H in hydrogen, [H][H] 435.4
  formed: C-H in isobutane, CC(C)C 404.9, C-H in (2-furyl)benzene, c1ccc(-c2ccco2)cc1 501.7